Calculated dissociation curves (isolated molecules, molecules kept rigid in the shapes that they have in contact, zero with the same shapes far apart, ±0.1 kcal/mol):

COC (dimethyl ether) and FF (fluorine), O···F

distance (Å): energy (kcal/mol)
- 2.13: 0.1
- 2.33: -1.6
- 2.53: -2.0
- 2.73: -1.8
- 2.93: -1.5
- 3.23: -1.1
- 3.53: -0.7
- 4.03: -0.4
- 4.53: -0.2
- 5.53: -0.1
- 6.53: 0.0
- 8.53: 0.0

C=COC(C)=O (vinyl acetate) and CO (methanol), O···H

- 1.54: -2.0
- 1.74: -5.8
- 1.94: -6.6
- 2.14: -6.1
- 2.34: -5.3
- 2.64: -4.0
- 2.94: -2.9
- 3.44: -1.8
- 3.94: -1.1
- 4.94: -0.5
- 5.94: -0.3
- 7.94: -0.1

N/C=C/C(N)=O and CC#N (acetonitrile), C···C

- 2.91: -5.0
- 3.11: -8.5
- 3.31: -9.2
- 3.51: -8.8
- 3.71: -7.9
- 4.01: -6.3
- 4.31: -5.0
- 4.81: -3.4
- 5.31: -2.4
- 6.31: -1.3
- 7.31: -0.8
- 9.31: -0.3

CSCB(C)C and CC(N)=O (acetamide), S···C

- 3.09: -3.2
- 3.29: -5.6
- 3.49: -6.2
- 3.69: -5.8
- 3.89: -5.2
- 4.19: -4.1
- 4.49: -3.1
- 4.99: -2.0
- 5.49: -1.3
- 6.49: -0.6
- 7.49: -0.3
- 9.49: -0.1

CO[C@@H](O)CBr and O=c1cc[nH]c(=O)[nH]1 (uracil), H···O

- 1.47: -4.1
- 1.67: -10.1
- 1.87: -11.4
- 2.07: -10.7
- 2.27: -9.2
- 2.57: -6.8
- 2.87: -4.8
- 3.37: -2.6
- 3.87: -1.4
- 4.87: -0.4
- 5.87: -0.1
- 7.87: 0.0

C=CBC and Cl (hydrogen chloride), C···Cl

- 3.27: -1.3
- 3.47: -2.5
- 3.67: -2.8
- 3.87: -2.6
- 4.07: -2.3
- 4.37: -1.7
- 4.67: -1.3
- 5.17: -0.7
- 5.67: -0.4
- 6.67: -0.2
- 7.67: -0.1
- 9.67: 0.0